**Calculated electron affinities of radicals (isolated molecules, 298.15 K, ±0.6 kcal/mol)**

radical: anion | electron affinity (kcal/mol)
- CC(C)(C)C[N]C(=O)OCC1CC1: CC(C)(C)C[N-]C(=O)OCC1CC1 | 62.2
- CC(C)(C)C[N]C(=O)OCCc1ccccc1: CC(C)(C)C[N-]C(=O)OCCc1ccccc1 | 65.2